# Computed tautomeric equilibria (isolated molecules, 298.15 K, ±0.018 eV)

| tautomer A | tautomer B | ΔH (A to B) (eV) | ΔG (A to B) (eV) |
| --- | --- | --- | --- |
| NC(=O)c1cocc1S | N=C(O)C1=COCC1=S | 0.665 | 0.690 |
| NC(=O)c1cocc1S | NC(=O)C1=COCC1=S | 0.091 | 0.107 |
| NC(=O)c1cocc1S | N=C(O)c1cocc1S | 0.508 | 0.516 |